Electron affinities of radicals, calculated (isolated molecules, 298.15 K, machine-learned potential, ±0.02 eV)

radical: anion, electron affinity (eV)
- CC(=O)[C]1C=COC1: CC(=O)[C-]1C=COC1, 1.392
- NC(=O)[C]1CC(CO)CCC1C(=O)O: NC(=O)[C-]1CC(CO)CCC1C(=O)O, 1.804
- COC(=O)C1CCC[C]1S(C)(=O)=O: COC(=O)C1CCC[C-]1S(C)(=O)=O, 1.978
- CCC1C[C](c2ccccc2)C(=O)O1: CCC1C[C-](c2ccccc2)C(=O)O1, 2.047
- [CH2]C(=O)C1C=COC1: [CH2-]C(=O)C1C=COC1, 2.065
- COC(=O)[C]1CCCC1S(C)(=O)=O: COC(=O)[C-]1CCCC1S(C)(=O)=O, 2.249
- O=C(OC[N+](=O)[O-])[C](O)Br: O=C(OC[N+](=O)[O-])[C-](O)Br, 2.249
- NC(=O)C1CC(CO)CC[C]1C(=O)O: NC(=O)C1CC(CO)CC[C-]1C(=O)O, 2.269
- [CH2]S(=O)(=O)C1CCCC1C(=O)OC: [CH2-]S(=O)(=O)C1CCCC1C(=O)OC, 2.320
- NC(=O)C1CC(C[O])CCC1C(=O)O: NC(=O)C1CC(C[O-])CCC1C(=O)O, 2.349
- CS(=O)(=O)CC=CC(=O)[CH]S: CS(=O)(=O)CC=CC(=O)[CH-]S, 2.410
- [CH2]S(=O)(=O)CC=CC(=O)CS: [CH2-]S(=O)(=O)CC=CC(=O)CS, 2.731
- CS(=O)(=O)[CH]C=CC(=O)CS: CS(=O)(=O)[CH-]C=CC(=O)CS, 3.118
- CS(=O)(=O)CC=CC(=O)C[S]: CS(=O)(=O)CC=CC(=O)C[S-], 3.152
- COC1=NN=N[N]1: COc1nnn[n-]1, 3.623
- NC(=O)C1CC(CO)CCC1C([O])=O: NC(=O)C1CC(CO)CCC1C(=O)[O-], 4.074
- O=C([N]c1nc(Cl)c2snnc2n1)C(F)(Br)CCO: O=C([N-]c1nc(Cl)c2snnc2n1)C(F)(Br)CCO, 4.399